## Bond dissociation enthalpy by substituent (computed, gas phase, 298.15 K, machine-learned potential, ±0.02 eV)

substituent	molecule	product	bond dissociation enthalpy (eV)
tert-butyl	CC(C)(C)c1ccc(C(=O)O)cc1	CC(C)(C)c1[c]cc(C(=O)O)cc1 + [H]	4.843
acetyl	CC(=O)c1ccc(C(=O)O)cc1	CC(=O)c1[c]cc(C(=O)O)cc1 + [H]	4.866
isopropyl	CC(C)c1ccc(C(=O)O)cc1	CC(C)c1[c]cc(C(=O)O)cc1 + [H]	4.872
vinyl	C=Cc1ccc(C(=O)O)cc1	C=Cc1[c]cc(C(=O)O)cc1 + [H]	4.877
methoxy	COc1ccc(C(=O)O)cc1	COc1[c]cc(C(=O)O)cc1 + [H]	4.896
methyl	Cc1ccc(C(=O)O)cc1	Cc1[c]cc(C(=O)O)cc1 + [H]	4.896
ethyl	CCc1ccc(C(=O)O)cc1	CCc1[c]cc(C(=O)O)cc1 + [H]	4.897
hydroxymethyl	O=C(O)c1ccc(CO)cc1	O=C(O)c1c[c]c(CO)cc1 + [H]	4.900
H	O=C(O)c1ccccc1 (benzoic acid)	O=C(O)c1c[c]ccc1 + [H]	4.902
acetamido	CC(=O)Nc1ccc(C(=O)O)cc1	CC(=O)Nc1[c]cc(C(=O)O)cc1 + [H]	4.918
hydroxy	O=C(O)c1ccc(O)cc1	O=C(O)c1c[c]c(O)cc1 + [H]	4.930
acetoxy	CC(=O)Oc1ccc(C(=O)O)cc1	CC(=O)Oc1[c]cc(C(=O)O)cc1 + [H]	4.931
formyl	O=Cc1ccc(C(=O)O)cc1	O=Cc1[c]cc(C(=O)O)cc1 + [H]	4.933
methoxycarbonyl	COC(=O)c1ccc(C(=O)O)cc1	COC(=O)c1[c]cc(C(=O)O)cc1 + [H]	4.947
ethynyl	C#Cc1ccc(C(=O)O)cc1	C#Cc1[c]cc(C(=O)O)cc1 + [H]	4.958
bromo	O=C(O)c1ccc(Br)cc1	O=C(O)c1c[c]c(Br)cc1 + [H]	4.961
methylsulfonyl	CS(=O)(=O)c1ccc(C(=O)O)cc1	CS(=O)(=O)c1[c]cc(C(=O)O)cc1 + [H]	4.976
chloro	O=C(O)c1ccc(Cl)cc1	O=C(O)c1c[c]c(Cl)cc1 + [H]	4.980
cyano	N#Cc1ccc(C(=O)O)cc1	N#Cc1[c]cc(C(=O)O)cc1 + [H]	4.982
fluoro	O=C(O)c1ccc(F)cc1	O=C(O)c1c[c]c(F)cc1 + [H]	5.014